Effects of one substituent, computed (isolated molecules)

Length of the C#C bond

| substituent | molecule | length of the C#C bond (Å) |
| --- | --- | --- |
| carboxy | NC(=O)CC#CCC(=O)O | 1.205 |
| cyano | N#CCC#CCC(N)=O | 1.205 |
| carbamoyl | NC(=O)CC#CCC(N)=O | 1.205 |
| methoxycarbonyl | COC(=O)CC#CCC(N)=O | 1.205 |
| trifluoromethyl | NC(=O)CC#CCC(F)(F)F | 1.205 |
| formyl | NC(=O)CC#CCC=O | 1.205 |
| ethynyl | C#CCC#CCC(N)=O | 1.205 |
| acetoxy | CC(=O)OCC#CCC(N)=O | 1.205 |
| acetamido | CC(=O)NCC#CCC(N)=O | 1.206 |
| fluoro | NC(=O)CC#CCF | 1.206 |
| hydroxymethyl | NC(=O)CC#CCCO | 1.206 |
| chloro | NC(=O)CC#CCCl | 1.206 |
| bromo | NC(=O)CC#CCBr | 1.206 |
| phenyl | NC(=O)CC#CCc1ccccc1 | 1.207 |
| vinyl | C=CCC#CCC(N)=O | 1.207 |
| benzyl | NC(=O)CC#CCCc1ccccc1 | 1.207 |
| methylthio | CSCC#CCC(N)=O | 1.207 |
| hydroxy | NC(=O)CC#CCO | 1.207 |
| dimethylamino | CN(C)CC#CCC(N)=O | 1.208 |
| amino | NCC#CCC(N)=O | 1.208 |

Length of the N:O bond

| substituent | molecule | length of the N:O bond (Å) |
| --- | --- | --- |
| nitro | CS(=O)(=O)c1cc([N+](=O)[O-])no1 | 1.376 |
| cyano | CS(=O)(=O)c1cc(C#N)no1 | 1.378 |
| formyl | CS(=O)(=O)c1cc(C=O)no1 | 1.379 |
| carbamoyl | CS(=O)(=O)c1cc(C(N)=O)no1 | 1.381 |
| methoxycarbonyl | COC(=O)c1cc(S(C)(=O)=O)on1 | 1.382 |
| trifluoromethyl | CS(=O)(=O)c1cc(C(F)(F)F)no1 | 1.382 |
| acetyl | CC(=O)c1cc(S(C)(=O)=O)on1 | 1.382 |
| acetoxy | CC(=O)Oc1cc(S(C)(=O)=O)on1 | 1.387 |
| fluoro | CS(=O)(=O)c1cc(F)no1 | 1.390 |
| acetamido | CC(=O)Nc1cc(S(C)(=O)=O)on1 | 1.390 |
| H | CS(=O)(=O)c1ccno1 | 1.391 |
| aminomethyl | CS(=O)(=O)c1cc(CN)no1 | 1.394 |
| tert-butyl | CC(C)(C)c1cc(S(C)(=O)=O)on1 | 1.397 |
| hydroxy | CS(=O)(=O)c1cc(O)no1 | 1.397 |
| mercapto | CS(=O)(=O)c1cc(S)no1 | 1.397 |
| bromo | CS(=O)(=O)c1cc(Br)no1 | 1.398 |
| isopropyl | CC(C)c1cc(S(C)(=O)=O)on1 | 1.398 |
| methoxy | COc1cc(S(C)(=O)=O)on1 | 1.400 |
| amino | CS(=O)(=O)c1cc(N)no1 | 1.401 |
| methylthio | CSc1cc(S(C)(=O)=O)on1 | 1.402 |